## Enthalpies of isomers, calculated (gas phase, 298.15 K)

### C9H13BO3 (±0.02 eV)

isomer	enthalpy above the lowest of these (eV)
OB(O)[C@@H](O)CCc1ccccc1	0.000
OB(O)CCCOc1ccccc1	0.259
COc1ccc(CCB(O)O)cc1	0.283
COCc1cccc(CB(O)O)c1	0.361
OB(O)COCCc1ccccc1	0.373

### C7H8O4 (±0.009 eV)

isomer	enthalpy above the lowest of these (eV)
O=CCOC(=O)/C=C/[C@@H]1CO1	0.000
O=CCOC(=O)/C=C\[C@@H]1CO1	0.040